Distorted molecules: calculated positions (Å) and forces (eV/Å, ±0.009); atoms in the order of the SMILES, hydrogens last

## Clc1ccc([C@H]2C=CCC[C@H]2Br)cc1

Energy above the relaxed shape: 0.40 eV

atom x y z Fx Fy Fz
Cl1 -0.11 -5.08 -1.13 0.00 0.54 0.11
C2 0.04 -3.42 -0.54 -0.30 -1.83 0.39
C3 0.13 -2.40 -1.44 0.28 0.42 -0.27
C4 0.31 -1.12 -0.93 0.18 1.41 -2.46
C5 0.36 -0.84 0.40 0.02 -0.42 0.83
C6 0.51 0.55 0.98 0.27 0.64 -0.06
C7 1.45 1.40 0.09 1.37 -3.56 3.39
C8 1.05 2.36 -0.64 0.01 2.75 -3.13
C9 -0.38 2.74 -0.84 1.00 1.97 -0.12
C10 -1.34 1.79 -0.24 -0.92 -0.80 0.09
C11 -0.81 1.34 1.12 0.06 -0.62 -0.42
Br12 -2.18 0.32 2.06 -0.02 -0.02 0.06
C13 0.27 -1.93 1.27 -0.47 -0.31 -0.11
C14 0.07 -3.22 0.83 0.35 -0.18 0.10
H15 0.13 -2.63 -2.51 -0.04 0.26 0.18
H16 0.45 -0.29 -1.69 -0.22 -0.94 0.98
H17 0.96 0.43 1.99 -0.28 0.22 -0.72
H18 2.51 1.11 0.20 -0.64 0.34 -0.26
H19 1.83 2.89 -1.23 -0.85 -0.19 0.47
H20 -0.56 2.93 -1.91 -0.07 -0.18 0.26
H21 -0.51 3.74 -0.35 -0.04 -0.38 -0.34
H22 -1.46 0.92 -0.89 -0.05 0.02 0.25
H23 -2.32 2.27 -0.16 0.15 -0.26 0.16
H24 -0.64 2.20 1.75 0.10 0.32 0.25
H25 0.28 -1.76 2.32 0.13 0.24 0.83
H26 0.01 -4.08 1.52 -0.02 0.59 -0.45

## CN(C)N(CN)C(=O)O

Energy above the relaxed shape: 1.12 eV

atom x y z Fx Fy Fz
C1 0.39 -0.86 1.80 0.40 -0.68 2.16
N2 -0.47 -0.53 0.68 1.46 -2.42 -0.97
C3 -1.36 0.54 0.87 0.22 1.59 4.76
N4 0.35 -0.40 -0.47 -1.09 -0.06 1.15
C5 1.17 0.77 -0.66 -1.57 1.45 0.94
N6 0.66 1.87 -1.45 -1.52 -0.59 -2.53
C7 0.04 -1.19 -1.55 -3.50 -1.51 4.14
O8 0.48 -1.03 -2.59 3.11 0.96 -5.99
O9 -0.93 -2.18 -1.36 1.12 1.64 1.24
H10 1.09 -1.75 1.64 -1.15 1.50 -0.43
H11 -0.26 -1.20 2.66 0.61 0.66 -0.87
H12 1.00 0.03 2.15 -0.56 -0.89 -0.32
H13 -2.00 0.67 0.06 -0.93 0.38 -1.53
H14 -0.77 1.47 1.17 -0.88 -0.54 -0.74
H15 -2.02 0.36 1.83 1.21 0.03 -1.97
H16 2.02 0.44 -1.12 2.46 -0.77 -1.24
H17 1.46 1.24 0.29 -0.19 -0.72 0.14
H18 0.49 1.50 -2.47 0.25 1.00 2.51
H19 -0.25 2.20 -1.09 0.94 -0.39 -0.45
H20 -1.17 -1.96 -0.43 -0.39 -0.62 -0.02

## O=C(/C=C/[C@H](O)c1ccccc1)CF

Energy above the relaxed shape: 0.39 eV

atom x y z Fx Fy Fz
O1 0.46 0.70 -3.57 0.03 -0.01 -0.01
C2 -0.60 0.99 -3.05 -0.04 0.01 -0.01
C3 -1.09 0.41 -1.78 0.00 -0.02 0.02
C4 -0.34 -0.50 -1.15 0.03 0.01 -0.03
C5 -0.71 -1.15 0.14 -0.04 0.22 0.08
O6 -2.01 -0.72 0.51 -0.01 -0.02 0.01
C7 0.31 -0.83 1.21 0.46 -2.32 -0.17
C8 0.50 0.40 1.72 -4.02 4.77 -2.72
C9 1.36 0.78 2.67 1.81 -0.33 1.69
C10 2.17 -0.22 3.19 0.35 0.02 0.33
C11 2.05 -1.53 2.73 0.00 -0.01 0.00
C12 1.12 -1.83 1.74 0.04 -0.44 -0.06
C13 -1.46 2.01 -3.77 -0.02 -0.01 0.00
F14 -2.61 2.33 -3.06 0.02 0.00 -0.01
H15 -2.04 0.73 -1.40 0.00 0.00 0.00
H16 0.61 -0.79 -1.57 -0.01 0.01 0.00
H17 -0.70 -2.24 -0.02 0.03 0.03 0.04
H18 -2.18 -1.02 1.40 0.00 0.01 -0.03
H19 -0.20 1.25 1.26 1.44 -1.79 0.96
H20 1.46 1.79 3.02 -0.15 -0.03 -0.15
H21 2.90 0.01 3.96 0.03 -0.05 0.02
H22 2.68 -2.31 3.14 -0.01 0.01 -0.01
H23 1.02 -2.85 1.38 0.03 -0.06 0.02
H24 -1.75 1.60 -4.73 0.00 0.00 0.01
H25 -0.88 2.92 -3.92 0.00 0.01 0.01

## C=C(C)[C@H](O)/C=C\c1ccc(N)cc1

Energy above the relaxed shape: 1.53 eV

atom x y z Fx Fy Fz
C1 -2.63 -1.14 1.00 0.64 -1.56 1.91
C2 -2.46 -0.94 -0.30 -1.02 -0.36 -0.10
C3 -3.62 -0.38 -1.11 -0.32 0.89 1.01
C4 -1.20 -1.25 -1.09 -2.11 -2.32 3.04
O5 -1.66 -1.92 -2.26 3.60 0.15 -1.37
C6 -0.24 -2.17 -0.28 -1.31 3.63 -2.05
C7 0.86 -1.68 0.26 2.21 -2.30 1.02
C8 1.40 -0.34 0.39 -0.28 -0.23 0.16
C9 2.78 -0.18 0.40 -0.12 0.71 -0.37
C10 3.31 1.11 0.53 -0.16 -3.40 -0.32
C11 2.50 2.12 0.74 -2.33 6.96 1.11
N12 3.05 3.51 0.93 -2.05 -2.06 0.07
C13 1.08 2.02 0.86 0.77 -0.38 -0.72
C14 0.54 0.75 0.64 1.54 1.02 0.56
H15 -1.84 -1.69 1.64 -1.23 1.19 -1.12
H16 -3.62 -0.99 1.51 1.00 0.13 -0.60
H17 -3.25 0.52 -1.58 -0.07 0.19 -0.51
H18 -4.47 -0.02 -0.44 1.06 -0.87 -0.87
H19 -3.94 -1.08 -1.88 -0.12 0.12 0.13
H20 -0.81 -0.31 -1.24 1.40 1.81 -1.04
H21 -0.75 -2.01 -2.74 -2.67 -0.19 0.56
H22 -0.52 -3.16 -0.37 -0.16 -2.10 0.23
H23 1.57 -2.47 0.64 -0.73 0.86 -0.22
H24 3.48 -0.98 0.23 -0.21 -0.39 0.05
H25 4.32 1.25 0.48 2.32 0.33 -0.10
H26 2.34 4.25 0.74 1.38 -1.05 -0.06
H27 3.96 3.61 0.50 -0.09 0.42 -0.29
H28 0.47 2.93 1.02 0.47 -0.88 0.04
H29 -0.47 0.59 0.83 -1.39 -0.31 -0.12

## CC(=O)Oc1cc(-c2ccc(F)cc2)n[nH]1

Energy above the relaxed shape: 4.23 eV

atom x y z Fx Fy Fz
C1 -2.16 4.50 -1.97 -3.47 -2.22 -0.44
C2 -1.50 3.59 -0.97 0.23 8.44 4.37
O3 -1.14 4.16 0.13 -0.80 -3.06 -3.10
O4 -1.34 2.39 -1.31 -0.28 -1.98 -1.64
C5 -0.69 1.54 -0.53 1.80 -0.30 2.90
C6 -0.43 0.30 -0.81 -0.29 -7.86 -2.72
C7 0.21 -0.33 0.30 0.54 5.48 2.35
C8 0.64 -1.58 0.68 1.37 -3.33 1.09
C9 1.33 -1.81 2.03 -1.30 -9.93 -9.16
C10 1.95 -3.14 2.10 -3.39 4.18 -3.08
C11 1.84 -4.13 1.10 0.25 -1.51 3.75
F12 2.24 -5.43 1.51 0.00 1.89 -0.88
C13 1.08 -3.99 0.04 -1.75 4.50 -2.14
C14 0.49 -2.60 -0.24 1.93 -4.39 1.04
N15 0.51 0.66 1.28 -2.43 -0.78 -3.72
N16 -0.10 1.72 0.69 -0.22 2.00 0.46
H17 -3.23 4.05 -2.16 1.84 0.48 0.25
H18 -1.71 4.41 -2.93 0.56 0.29 -0.67
H19 -2.43 5.50 -1.66 0.96 -0.03 0.37
H20 -0.77 -0.44 -1.65 0.49 2.19 1.36
H21 1.54 -1.06 2.54 1.65 6.23 5.09
H22 2.45 -3.34 2.91 2.67 -1.20 4.15
H23 1.04 -4.67 -0.73 -0.38 -1.39 -1.01
H24 0.08 -2.64 -1.25 -0.20 1.07 0.47
H25 -0.22 2.57 1.14 0.23 1.24 0.89

## CC#CCNC(=O)[C@H](N)C(=O)O

Energy above the relaxed shape: 0.33 eV

atom x y z Fx Fy Fz
C1 -0.38 1.57 -4.46 0.85 1.05 0.39
C2 -0.11 1.53 -3.01 -0.37 0.40 -1.29
C3 0.05 1.60 -1.82 0.76 -0.29 1.39
C4 0.32 1.59 -0.36 -1.30 1.30 -0.76
N5 0.05 0.29 0.18 -0.36 -1.52 0.41
C6 0.60 -0.12 1.32 1.00 1.26 0.20
O7 1.39 0.57 2.00 -0.62 -0.34 -0.42
C8 0.28 -1.50 1.80 -1.09 -1.46 -1.25
N9 -0.69 -2.20 0.93 1.24 1.96 -0.13
C10 -0.28 -1.48 3.20 -0.63 -0.55 2.51
O11 -1.21 -2.17 3.58 0.73 0.54 -1.09
O12 0.38 -0.73 4.10 0.91 0.95 -1.78
H13 0.57 1.73 -5.02 -0.64 -0.03 0.36
H14 -0.77 0.63 -4.75 -0.50 -0.72 -0.45
H15 -1.08 2.39 -4.71 0.40 -0.57 0.16
H16 1.34 1.88 -0.12 -0.07 0.01 -0.06
H17 -0.40 2.34 0.07 0.83 -0.55 -0.03
H18 -0.60 -0.38 -0.27 0.48 0.56 0.32
H19 1.22 -2.07 1.84 -0.15 0.34 0.14
H20 -0.27 -2.95 0.45 0.22 -0.88 -0.28
H21 -1.46 -2.46 1.47 -0.98 -0.72 0.67
H22 0.99 -0.13 3.53 -0.71 -0.75 0.99

## C[C@H](CCc1ccccc1)OC(=O)CC(F)F

Energy above the relaxed shape: 11.04 eV

atom x y z Fx Fy Fz
C1 -0.04 2.86 1.01 19.22 -5.92 0.10
C2 -0.04 1.29 0.72 -2.50 -0.44 -0.05
C3 -0.91 0.56 1.78 -1.86 0.65 -0.21
C4 -1.14 -1.02 1.57 6.73 4.84 -7.84
C5 -1.85 -1.21 0.29 5.92 -2.60 -1.34
C6 -3.11 -0.94 0.22 -0.19 -2.85 -11.83
C7 -3.91 -1.23 -1.15 13.44 -1.21 2.25
C8 -2.91 -1.65 -2.11 -2.92 -0.12 -3.43
C9 -1.43 -2.02 -2.07 -5.21 2.37 3.51
C10 -0.94 -1.79 -0.82 0.10 1.19 0.77
O11 1.19 0.58 0.89 -0.42 -0.44 2.47
C12 1.91 0.51 -0.12 5.49 4.55 -10.11
O13 1.83 1.30 -1.19 -1.65 -2.48 3.81
C14 3.34 -0.12 -0.27 -0.90 2.22 6.51
C15 4.56 0.56 -0.91 -0.93 -0.47 9.68
F16 4.65 1.79 -0.23 0.91 -1.29 -1.07
F17 5.65 -0.23 -0.71 -0.52 0.91 -0.24
H18 0.92 3.17 0.22 -3.53 0.08 2.03
H19 0.45 2.78 2.03 -1.09 1.17 -0.96
H20 -0.89 2.97 0.93 -14.01 3.70 -1.33
H21 -0.36 1.05 -0.34 0.14 0.52 1.29
H22 -0.44 0.71 2.79 -0.51 -0.03 -0.95
H23 -2.01 1.01 1.79 2.43 -0.62 0.05
H24 -1.61 -1.13 2.31 -6.50 -2.63 9.49
H25 -0.14 -1.42 1.68 0.02 -0.71 -0.42
H26 -3.71 -0.79 0.88 -6.18 2.35 8.47
H27 -4.84 -1.14 -1.37 -6.12 0.86 -1.20
H28 -3.40 -1.70 -3.26 1.37 -0.19 2.95
H29 -1.01 -2.30 -2.97 1.25 -0.68 -1.51
H30 0.19 -1.89 -0.68 -1.67 0.03 0.43
H31 3.52 -0.05 0.86 0.87 -0.58 -1.09
H32 3.32 -1.10 -0.43 -0.14 -4.01 -1.05
H33 4.29 0.68 -1.78 -1.03 1.83 -9.20